**Bond strengths, computed (isolated molecules, 298.15 K, machine-learned potential, ±2 kJ/mol)**

C=COCC=CC#N

bond: radicals formed | bond dissociation enthalpy (kJ/mol)
C-C: [CH]=CCOC=C + [C]#N | 556.9
C-H: [CH]=COCC=CC#N + hydrogen atom, [H] | 475.5
C-H: C=COC[C]=CC#N + hydrogen atom, [H] | 469.2
C-H: C=[C]OCC=CC#N + hydrogen atom, [H] | 462.1
C-H: C=COCC=[C]C#N + hydrogen atom, [H] | 452.3
C-C: [CH2]OC=C + [CH]=CC#N | 428.3
C-O: vinyl radical, [CH]=C + N#CC=CC[O] | 423.9
C-H: C=CO[CH]C=CC#N + hydrogen atom, [H] | 332.1
C-O: C=C[O] + [CH2]C=CC#N | 200.5

C=COCC=CC(=C)C

C-C: [CH]=CCOC=C + C=[C]C | 478.1
C-H: [CH]=COCC=CC(=C)C + hydrogen atom, [H] | 473.3
C-H: [CH]=C(C)C=CCOC=C + hydrogen atom, [H] | 471.6
C-H: C=COC[C]=CC(=C)C + hydrogen atom, [H] | 461.9
C-H: C=[C]OCC=CC(=C)C + hydrogen atom, [H] | 459.2
C-H: C=COCC=[C]C(=C)C + hydrogen atom, [H] | 434.3
C-O: vinyl radical, [CH]=C + C=C(C)C=CC[O] | 422.9
C-C: [CH2]OC=C + [CH]=CC(=C)C | 416.3
C-C: C=[C]C=CCOC=C + methyl radical, [CH3] | 389.2
C-H: [CH2]C(=C)C=CCOC=C + hydrogen atom, [H] | 380.4
C-H: C=CO[CH]C=CC(=C)C + hydrogen atom, [H] | 329.5
C-O: C=C[O] + [CH2]C=CC(=C)C | 193.2

C=COCC=CC(=O)O

C-H: C=COCC=[C]C(=O)O + hydrogen atom, [H] | 475.3
C-H: [CH]=COCC=CC(=O)O + hydrogen atom, [H] | 474.1
C-H: C=COC[C]=CC(=O)O + hydrogen atom, [H] | 465.9
C-H: C=[C]OCC=CC(=O)O + hydrogen atom, [H] | 460.9
O-H: C=COCC=CC([O])=O + hydrogen atom, [H] | 458.8
C-O: C=COCC=C[C]=O + hydroxyl radical, [OH] | 456.0
C-C: [CH]=CCOC=C + O=[C]O | 442.9
C-O: vinyl radical, [CH]=C + [O]CC=CC(=O)O | 423.8
C-C: [CH2]OC=C + [CH]=CC(=O)O | 423.2
C-H: C=CO[CH]C=CC(=O)O + hydrogen atom, [H] | 336.3
C-O: C=C[O] + [CH2]C=CC(=O)O | 203.7

C=COCC=CC(C)=O

C-H: [CH]=COCC=CC(C)=O + hydrogen atom, [H] | 474.3
C-H: C=COCC=[C]C(C)=O + hydrogen atom, [H] | 465.5
C-H: C=[C]OCC=CC(C)=O + hydrogen atom, [H] | 463.5
C-H: C=COC[C]=CC(C)=O + hydrogen atom, [H] | 460.8
C-O: vinyl radical, [CH]=C + CC(=O)C=CC[O] | 423.1
C-C: [CH2]OC=C + [CH]=CC(C)=O | 415.2
C-C: [CH]=CCOC=C + acetyl radical, C[C]=O | 404.9
C-H: [CH2]C(=O)C=CCOC=C + hydrogen atom, [H] | 403.8
C-C: C=COCC=C[C]=O + methyl radical, [CH3] | 352.8
C-H: C=CO[CH]C=CC(C)=O + hydrogen atom, [H] | 330.5
C-O: C=C[O] + [CH2]C=CC(C)=O | 200.3

C=COCC=CC(N)=O

C-H: [CH]=COCC=CC(N)=O + hydrogen atom, [H] | 472.3
N-H: C=COCC=CC([NH])=O + hydrogen atom, [H] | 468.7
C-H: C=COCC=[C]C(N)=O + hydrogen atom, [H] | 464.1
C-H: C=COC[C]=CC(N)=O + hydrogen atom, [H] | 464.0
C-H: C=[C]OCC=CC(N)=O + hydrogen atom, [H] | 460.2
C-O: vinyl radical, [CH]=C + NC(=O)C=CC[O] | 422.9
C-C: [CH]=CCOC=C + N[C]=O | 421.1
C-C: [CH2]OC=C + [CH]=CC(N)=O | 418.9
C-N: C=COCC=C[C]=O + amino radical, [NH2] | 412.3
C-H: C=CO[CH]C=CC(N)=O + hydrogen atom, [H] | 336.2
C-O: C=C[O] + [CH2]C=CC(N)=O | 206.2

C=COCC=CC1CC1

C-H: [CH]=COCC=CC1CC1 + hydrogen atom, [H] | 471.8
C-C: [CH]=CCOC=C + [CH]1CC1 | 462.9
C-H: C=COC[C]=CC1CC1 + hydrogen atom, [H] | 462.0
C-H: C=[C]OCC=CC1CC1 + hydrogen atom, [H] | 461.0
C-H: C=COCC=CC1[CH]C1 + hydrogen atom, [H] | 455.1
C-H: C=COCC=[C]C1CC1 + hydrogen atom, [H] | 447.5
C-O: vinyl radical, [CH]=C + [O]CC=CC1CC1 | 422.9
C-C: [CH2]OC=C + [CH]=CC1CC1 | 412.5
C-H: C=COCC=C[C]1CC1 + hydrogen atom, [H] | 398.4
C-H: C=CO[CH]C=CC1CC1 + hydrogen atom, [H] | 346.8
C-O: C=C[O] + [CH2]C=CC1CC1 | 203.6